## Computed reaction enthalpies from bond strengths (isolated molecules, 298.15 K, bond dissociation enthalpies in kJ/mol, from a machine-learned potential, ±3 kJ/mol)

FC(F)(F)c1ccc(CC(Br)Br)cc1 + ammonia, N -> NC(Br)Br + Cc1ccc(C(F)(F)F)cc1; broken C-C in FC(F)(F)c1ccc(CC(Br)Br)cc1 319.7, N-H in ammonia, N 448.6; formed C-N in NC(Br)Br 366.3, C-H in Cc1ccc(C(F)(F)F)cc1 375.8; ΔH 768.3 - 742.1 = 26.2 kJ/mol